# Geometry, calculated (isolated molecules, Å, at the energy minimum)

## C=C[C@@H](CF)OC/C=C\CC(C)=O, C10H15FO2

28
C10H15FO2
H 1.982 1.490 2.274
C -0.137 -0.207 -2.076
C 1.310 1.054 1.529
C 3.318 -0.190 0.539
H 0.335 -1.167 -2.276
C -0.071 0.910 2.085
H 3.668 -1.184 0.279
H -2.146 1.035 1.973
H -0.707 -0.666 -0.072
H -2.902 -1.110 -2.164
H -1.440 -2.952 -0.189
C -1.332 1.786 0.079
C 1.918 -0.267 1.086
C -2.159 -2.653 -0.940
H 1.345 1.720 0.667
H -0.571 0.203 -2.987
H -2.868 -3.394 -1.281
C -1.193 -0.360 -1.000
C -1.209 1.234 1.466
C -2.172 -1.412 -1.422
H 3.987 0.261 1.271
H -0.136 0.465 3.071
F 0.869 0.672 -1.662
H -0.373 2.122 -0.310
O -1.928 0.843 -0.814
O 1.307 -1.311 1.148
H -2.016 2.633 0.071
H 3.320 0.446 -0.346

Rotational constants (GHz): 0.969, 0.591, 0.524

## O=C(/C=C/CS)CF, C5H7FOS

15
C5H7FOS
C 0.514 0.525 -2.643
H 1.233 0.382 0.004
C 0.270 -0.084 -0.152
H -1.392 -1.059 0.652
S -1.080 0.374 3.323
H 1.056 -0.233 2.361
H 0.749 -0.233 -3.388
C 0.038 -0.605 2.272
H -0.096 1.302 -3.100
H -0.002 -1.606 2.700
O -1.339 -0.637 -1.812
C -0.424 -0.617 0.860
F 1.694 1.091 -2.198
C -0.279 -0.119 -1.523
H -0.940 1.519 2.645

Rotational constants (GHz): 3.621, 0.638, 0.580

## O=C/C=C/F, C3H3FO

8
C3H3FO
O -0.011 -0.875 2.190
C -0.523 -0.095 0.020
H -1.578 -0.308 0.108
C 0.364 -0.391 1.146
H 1.050 0.659 -1.220
H 1.429 -0.142 0.989
F -0.733 0.724 -2.149
C 0.002 0.429 -1.083

Rotational constants (GHz): 41.195, 2.209, 2.096

## C#C[C@@H]1N[C@@H](N)S[C@@H](C)[C@@]1(C)C=O, C9H14N2OS

27
C9H14N2OS
C -1.449 -2.626 -1.068
H 2.896 1.131 0.154
S 0.289 1.813 -0.994
H 3.061 -0.553 -0.357
C 1.159 -1.555 1.261
H 0.776 -0.506 -1.331
C -1.440 1.177 -1.035
C -1.072 -0.578 0.608
C 0.446 -0.289 0.768
H 2.875 0.727 -1.556
C -1.293 -1.703 -0.309
O -0.208 0.974 2.715
N -2.294 2.310 -1.292
C 0.617 0.752 1.861
H 1.224 -2.289 0.459
C 1.046 0.216 -0.556
H -1.605 -3.441 -1.730
H -1.451 0.401 -1.807
H 2.167 -1.332 1.609
N -1.867 0.573 0.190
H -1.865 1.269 0.927
H 1.588 1.273 1.877
H -3.254 1.989 -1.328
H 0.605 -1.997 2.089
H -1.443 -0.864 1.593
C 2.560 0.390 -0.570
H -2.065 2.736 -2.180

Rotational constants (GHz): 0.810, 0.708, 0.603

## C#C[C@@H]1N[C@@H](N)S[C@@H](C)[C@]1(C)C=O, C9H14N2OS

27
C9H14N2OS
H -0.549 -1.879 2.102
H -0.884 1.776 1.862
C 0.893 3.094 -0.331
O -0.175 0.570 3.303
H 1.149 -1.452 2.153
C -0.401 0.823 2.145
H 0.474 -2.168 0.680
S -0.894 -0.980 -1.523
H -1.402 0.984 -0.274
C 1.029 1.936 -0.022
H 2.518 0.017 -1.181
C 0.703 -0.211 -1.979
H 1.406 -1.880 -2.871
H 2.023 0.432 1.030
H -2.775 -0.115 1.532
N 1.608 -0.289 -0.853
C 0.275 -1.492 1.506
C -0.049 -0.101 0.985
H 0.495 0.820 -2.283
H 0.786 -0.782 -3.923
H -2.434 -1.685 0.799
H -3.351 -0.474 -0.097
C -1.239 -0.060 0.006
N 1.327 -0.892 -3.077
H 0.782 4.118 -0.591
C -2.526 -0.619 0.598
C 1.211 0.507 0.305

Rotational constants (GHz): 0.973, 0.640, 0.509

## C#C[C@@H]1N[C@@H](N)S[C@H](C)[C@@]1(C)C=O, C9H14N2OS

27
C9H14N2OS
C 0.015 -1.219 -0.044
C 1.960 0.170 -0.558
C -0.469 1.805 1.232
C -1.030 -0.144 -0.395
C -1.398 -0.352 -1.865
O -1.989 0.465 -2.522
N 3.211 0.082 -1.260
C -0.562 1.309 -0.206
H 0.285 1.264 1.800
H -2.142 -0.403 1.456
C 0.288 -1.343 1.399
H 3.043 0.113 -2.259
S 0.988 1.609 -1.117
H -0.422 -2.173 -0.358
H -1.288 1.920 -0.746
H -1.154 -1.347 -2.280
N 1.221 -1.042 -0.847
H -3.068 0.343 0.136
H 3.810 0.858 -1.016
H 1.854 -1.820 -0.696
H -1.423 1.700 1.749
C 0.561 -1.502 2.563
H 2.172 0.286 0.510
H 0.791 -1.632 3.592
H -0.199 2.858 1.225
H -2.731 -1.391 0.122
C -2.324 -0.413 0.384

Rotational constants (GHz): 0.823, 0.743, 0.572